Isomers of C13H10N2O (computed, gas phase, 298.15 K, from a machine-learned potential, ±1.1 kJ/mol)

isomer                               enthalpy above the lowest of these (kJ/mol)
N#Cc1ccc([C@@H]2N[C@H]2c2ccco2)cc1   0
N#Cc1ccc([C@@H]2N[C@@H]2c2ccco2)cc1  6